Calculated electron affinities of radicals (isolated molecules, 298.15 K, from a machine-learned potential, ±0.5 kcal/mol)

radical,anion,electron affinity (kcal/mol)
[O]P(=O)(O)CC=CC[N+](=O)[O-],O=[N+]([O-])CC=CCP(=O)([O-])O,107.9
O=[N+]([O-])CC=CC[S],O=[N+]([O-])CC=CC[S-],58.3